Computed reaction enthalpies from bond strengths (gas phase, 298.15 K, bond dissociation enthalpies in kJ/mol, machine-learned potential, ±2 kJ/mol)

COC(=O)c1cnc(Br)nc1 + hydrogen, [H][H] → methanol, CO + O=Cc1cnc(Br)nc1; broken O-C in COC(=O)c1cnc(Br)nc1 426.8, H-H in hydrogen, [H][H] 435.4; formed O-H in methanol, CO 438.1, C-H in O=Cc1cnc(Br)nc1 381.4; ΔH 862.2 - 819.5 = 42.7 kJ/mol

COC(=O)c1cnc(C#N)nc1 + hydrogen peroxide, OO → N#Cc1ncc(O)cn1 + COC(=O)O; broken C-C in COC(=O)c1cnc(C#N)nc1 451.9, O-O in hydrogen peroxide, OO 209.5; formed C-O in N#Cc1ncc(O)cn1 471.2, C-O in COC(=O)O 468.3; ΔH 661.4 - 939.5 = -278.1 kJ/mol

COC(=O)c1cnc(C(N)=O)nc1 + water, O → NC(=O)c1ncc(C(=O)O)cn1 + methanol, CO; broken C-O in COC(=O)c1cnc(C(N)=O)nc1 427.4, O-H in water, O 496.4; formed C-O in NC(=O)c1ncc(C(=O)O)cn1 462.8, O-H in methanol, CO 438.1; ΔH 923.8 - 900.9 = 22.9 kJ/mol

COC(=O)c1cnc(CO)nc1 + ammonia, N → COC(=O)c1cnc(CN)nc1 + water, O; broken C-O in COC(=O)c1cnc(CO)nc1 356.1, N-H in ammonia, N 448.6; formed C-N in COC(=O)c1cnc(CN)nc1 316.7, O-H in water, O 496.4; ΔH 804.7 - 813.1 = -8.4 kJ/mol